Acidities (computed, gas phase, 298.15 K, machine-learned potential, ±0.6 kcal/mol):

CC(=O)Nc1cccc(C(N)=O)n1:

ion formed,atom,deprotonation enthalpy (kcal/mol)
CC(=O)[N-]c1cccc(C(N)=O)n1,N,342.7
CC(=O)Nc1cccc(C([NH-])=O)n1,N,357.6
[CH2-]C(=O)Nc1cccc(C(N)=O)n1,C,359.0

CC(=O)Nc1cccc(C2CC2)n1:

ion formed,atom,deprotonation enthalpy (kcal/mol)
CC(=O)[N-]c1cccc(C2CC2)n1,N,349.2
[CH2-]C(=O)Nc1cccc(C2CC2)n1,C,365.7

CC(=O)Nc1cccc(C=O)n1:

ion formed,atom,deprotonation enthalpy (kcal/mol)
CC(=O)[N-]c1cccc(C=O)n1,N,343.6
[CH2-]C(=O)Nc1cccc(C=O)n1,C,358.8